Calculated tautomers (gas phase, 298.15 K, ±2 kJ/mol)

{"tautomer_a": "CSc1cc(Cl)n[nH]1", "tautomer_b": "CSc1cc(Cl)[nH]n1", "delta_h_a_to_b_kj_per_mol": -0.6, "delta_g_a_to_b_kj_per_mol": -0.8}
{"tautomer_a": "C=CCCc1cccc(C(N)=O)c1", "tautomer_b": "C=CCCc1cccc(C(=N)O)c1", "delta_h_a_to_b_kj_per_mol": 48.2, "delta_g_a_to_b_kj_per_mol": 48.9}
{"tautomer_a": "CC(C)c1cnc(C#N)cn1", "tautomer_b": "CC(C)=C1C=NC(C#N)=CN1", "delta_h_a_to_b_kj_per_mol": 73.4, "delta_g_a_to_b_kj_per_mol": 70.3}